Calculated torsional energies of OC1=NNCC1 (gas phase, the rest relaxed at each angle, atoms numbered as in the SMILES, hydrogens last, machine-learned potential, ±0.004 eV):

H7-O1-C2-N3 angle (degrees),energy (eV)
0,0.000
15,0.017
30,0.068
45,0.139
60,0.212
75,0.269
90,0.299
105,0.302
120,0.279
135,0.245
150,0.215
165,0.198
180,0.195
195,0.198
210,0.215
225,0.245
240,0.279
255,0.302
270,0.299
285,0.269
300,0.212
315,0.139
330,0.068
345,0.017